## Bond lengths and angles (computed, gas phase, atoms numbered as in the SMILES, hydrogens last)

### CC(=O)c1cc(C(=O)NCO)cnc1S

{"bond": "C1-C2", "length_angstrom": 1.509}
{"bond": "C2=O3", "length_angstrom": 1.219}
{"bond": "C2-C4", "length_angstrom": 1.492}
{"bond": "C4:C5", "length_angstrom": 1.392}
{"bond": "C5:C6", "length_angstrom": 1.387}
{"bond": "C6-C7", "length_angstrom": 1.488}
{"bond": "C7=O8", "length_angstrom": 1.224}
{"bond": "C7-N9", "length_angstrom": 1.360}
{"bond": "N9-C10", "length_angstrom": 1.448}
{"bond": "C10-O11", "length_angstrom": 1.401}
{"bond": "C6:C12", "length_angstrom": 1.392}
{"bond": "C12:N13", "length_angstrom": 1.326}
{"bond": "N13:C14", "length_angstrom": 1.341}
{"bond": "C14-S15", "length_angstrom": 1.742}
{"bond": "C14:C4", "length_angstrom": 1.420}
{"bond": "C1-H16", "length_angstrom": 1.090}
{"bond": "C1-H17", "length_angstrom": 1.085}
{"bond": "C1-H18", "length_angstrom": 1.089}
{"bond": "C5-H19", "length_angstrom": 1.080}
{"bond": "N9-H20", "length_angstrom": 1.004}
{"bond": "C10-H21", "length_angstrom": 1.089}
{"bond": "C10-H22", "length_angstrom": 1.085}
{"bond": "O11-H23", "length_angstrom": 0.963}
{"bond": "C12-H24", "length_angstrom": 1.083}
{"bond": "S15-H25", "length_angstrom": 1.342}

{"angle": "C1-C2-O3", "value_degrees": 119.1}
{"angle": "C1-C2-C4", "value_degrees": 118.2}
{"angle": "O3-C2-C4", "value_degrees": 122.7}
{"angle": "C2-C4-C5", "value_degrees": 118.4}
{"angle": "C2-C4-C14", "value_degrees": 125.0}
{"angle": "C5-C4-C14", "value_degrees": 116.6}
{"angle": "C4-C5-C6", "value_degrees": 121.3}
{"angle": "C5-C6-C7", "value_degrees": 118.3}
{"angle": "C5-C6-C12", "value_degrees": 117.1}
{"angle": "C7-C6-C12", "value_degrees": 124.6}
{"angle": "C6-C7-O8", "value_degrees": 121.3}
{"angle": "C6-C7-N9", "value_degrees": 117.2}
{"angle": "O8-C7-N9", "value_degrees": 121.4}
{"angle": "C7-N9-C10", "value_degrees": 117.8}

### COC(=O)[C@@]1(C(N)=O)CN[C@@H](OC(F)(F)F)C1

{"bond": "C1-O2", "length_angstrom": 1.435}
{"bond": "O2-C3", "length_angstrom": 1.329}
{"bond": "C3=O4", "length_angstrom": 1.209}
{"bond": "C3-C5", "length_angstrom": 1.524}
{"bond": "C5-C6", "length_angstrom": 1.539}
{"bond": "C6-N7", "length_angstrom": 1.354}
{"bond": "C6=O8", "length_angstrom": 1.213}
{"bond": "C5-C9", "length_angstrom": 1.551}
{"bond": "C9-N10", "length_angstrom": 1.469}
{"bond": "N10-C11", "length_angstrom": 1.410}
{"bond": "C11-O12", "length_angstrom": 1.489}
{"bond": "O12-C13", "length_angstrom": 1.331}
{"bond": "C13-F14", "length_angstrom": 1.341}
{"bond": "C13-F15", "length_angstrom": 1.326}
{"bond": "C13-F16", "length_angstrom": 1.342}
{"bond": "C11-C17", "length_angstrom": 1.513}
{"bond": "C17-C5", "length_angstrom": 1.529}
{"bond": "C1-H18", "length_angstrom": 1.086}
{"bond": "C1-H19", "length_angstrom": 1.083}
{"bond": "C1-H20", "length_angstrom": 1.086}
{"bond": "N7-H21", "length_angstrom": 1.003}
{"bond": "N7-H22", "length_angstrom": 1.004}
{"bond": "C9-H23", "length_angstrom": 1.089}
{"bond": "C9-H24", "length_angstrom": 1.090}
{"bond": "N10-H25", "length_angstrom": 1.008}
{"bond": "C11-H26", "length_angstrom": 1.087}
{"bond": "C17-H27", "length_angstrom": 1.083}
{"bond": "C17-H28", "length_angstrom": 1.088}

{"angle": "C1-O2-C3", "value_degrees": 114.7}
{"angle": "O2-C3-O4", "value_degrees": 123.6}
{"angle": "O2-C3-C5", "value_degrees": 112.8}
{"angle": "O4-C3-C5", "value_degrees": 123.5}
{"angle": "C3-C5-C6", "value_degrees": 108.5}
{"angle": "C3-C5-C9", "value_degrees": 110.2}
{"angle": "C3-C5-C17", "value_degrees": 113.4}
{"angle": "C6-C5-C9", "value_degrees": 109.2}
{"angle": "C6-C5-C17", "value_degrees": 112.0}
{"angle": "C9-C5-C17", "value_degrees": 103.4}
{"angle": "C5-C6-N7", "value_degrees": 114.5}
{"angle": "C5-C6-O8", "value_degrees": 122.0}
{"angle": "N7-C6-O8", "value_degrees": 123.4}
{"angle": "C5-C9-N10", "value_degrees": 104.4}

### COC[C@@H]1CC[C@@H](c2ccc(F)cc2)C1

{"bond": "C1-O2", "length_angstrom": 1.408}
{"bond": "O2-C3", "length_angstrom": 1.412}
{"bond": "C3-C4", "length_angstrom": 1.514}
{"bond": "C4-C5", "length_angstrom": 1.547}
{"bond": "C5-C6", "length_angstrom": 1.528}
{"bond": "C6-C7", "length_angstrom": 1.532}
{"bond": "C7-C8", "length_angstrom": 1.503}
{"bond": "C8:C9", "length_angstrom": 1.397}
{"bond": "C9:C10", "length_angstrom": 1.389}
{"bond": "C10:C11", "length_angstrom": 1.383}
{"bond": "C11-F12", "length_angstrom": 1.346}
{"bond": "C11:C13", "length_angstrom": 1.380}
{"bond": "C13:C14", "length_angstrom": 1.392}
{"bond": "C7-C15", "length_angstrom": 1.534}
{"bond": "C15-C4", "length_angstrom": 1.545}
{"bond": "C14:C8", "length_angstrom": 1.394}
{"bond": "C1-H16", "length_angstrom": 1.094}
{"bond": "C1-H17", "length_angstrom": 1.094}
{"bond": "C1-H18", "length_angstrom": 1.086}
{"bond": "C3-H19", "length_angstrom": 1.098}
{"bond": "C3-H20", "length_angstrom": 1.098}
{"bond": "C4-H21", "length_angstrom": 1.091}
{"bond": "C5-H22", "length_angstrom": 1.090}
{"bond": "C5-H23", "length_angstrom": 1.089}
{"bond": "C6-H24", "length_angstrom": 1.089}
{"bond": "C6-H25", "length_angstrom": 1.093}
{"bond": "C7-H26", "length_angstrom": 1.093}
{"bond": "C9-H27", "length_angstrom": 1.082}
{"bond": "C10-H28", "length_angstrom": 1.080}
{"bond": "C13-H29", "length_angstrom": 1.080}
{"bond": "C14-H30", "length_angstrom": 1.082}
{"bond": "C15-H31", "length_angstrom": 1.089}
{"bond": "C15-H32", "length_angstrom": 1.091}

{"angle": "C1-O2-C3", "value_degrees": 111.5}
{"angle": "O2-C3-C4", "value_degrees": 109.1}
{"angle": "C3-C4-C5", "value_degrees": 112.2}
{"angle": "C3-C4-C15", "value_degrees": 112.5}
{"angle": "C5-C4-C15", "value_degrees": 105.5}
{"angle": "C4-C5-C6", "value_degrees": 105.4}
{"angle": "C5-C6-C7", "value_degrees": 103.0}
{"angle": "C6-C7-C8", "value_degrees": 115.3}
{"angle": "C6-C7-C15", "value_degrees": 102.1}
{"angle": "C8-C7-C15", "value_degrees": 115.1}
{"angle": "C7-C8-C9", "value_degrees": 121.4}
{"angle": "C7-C8-C14", "value_degrees": 120.5}
{"angle": "C9-C8-C14", "value_degrees": 118.1}
{"angle": "C8-C9-C10", "value_degrees": 121.4}

### CN1CC[C@@H](C=O)CC1=O

{"bond": "C1-N2", "length_angstrom": 1.449}
{"bond": "N2-C3", "length_angstrom": 1.456}
{"bond": "C3-C4", "length_angstrom": 1.514}
{"bond": "C4-C5", "length_angstrom": 1.513}
{"bond": "C5-C6", "length_angstrom": 1.505}
{"bond": "C6=O7", "length_angstrom": 1.207}
{"bond": "C5-C8", "length_angstrom": 1.527}
{"bond": "C8-C9", "length_angstrom": 1.517}
{"bond": "C9=O10", "length_angstrom": 1.221}
{"bond": "C9-N2", "length_angstrom": 1.362}
{"bond": "C1-H11", "length_angstrom": 1.092}
{"bond": "C1-H12", "length_angstrom": 1.089}
{"bond": "C1-H13", "length_angstrom": 1.084}
{"bond": "C3-H14", "length_angstrom": 1.091}
{"bond": "C3-H15", "length_angstrom": 1.097}
{"bond": "C4-H16", "length_angstrom": 1.089}
{"bond": "C4-H17", "length_angstrom": 1.091}
{"bond": "C5-H18", "length_angstrom": 1.097}
{"bond": "C6-H19", "length_angstrom": 1.106}
{"bond": "C8-H20", "length_angstrom": 1.088}
{"bond": "C8-H21", "length_angstrom": 1.093}

{"angle": "C1-N2-C3", "value_degrees": 115.1}
{"angle": "C1-N2-C9", "value_degrees": 118.5}
{"angle": "C3-N2-C9", "value_degrees": 125.0}
{"angle": "N2-C3-C4", "value_degrees": 113.1}
{"angle": "C3-C4-C5", "value_degrees": 109.4}
{"angle": "C4-C5-C6", "value_degrees": 113.0}
{"angle": "C4-C5-C8", "value_degrees": 108.8}
{"angle": "C6-C5-C8", "value_degrees": 109.6}
{"angle": "C5-C6-O7", "value_degrees": 124.2}
{"angle": "C5-C8-C9", "value_degrees": 114.2}
{"angle": "C8-C9-O10", "value_degrees": 119.8}
{"angle": "C8-C9-N2", "value_degrees": 117.5}
{"angle": "O10-C9-N2", "value_degrees": 122.6}

### CNc1[nH]nnc1C(C)(C)CN(C)C

{"bond": "C1-N2", "length_angstrom": 1.449}
{"bond": "N2-C3", "length_angstrom": 1.379}
{"bond": "C3:N4", "length_angstrom": 1.350}
{"bond": "N4:N5", "length_angstrom": 1.356}
{"bond": "N5:N6", "length_angstrom": 1.298}
{"bond": "N6:C7", "length_angstrom": 1.364}
{"bond": "C7-C8", "length_angstrom": 1.508}
{"bond": "C8-C9", "length_angstrom": 1.528}
{"bond": "C8-C10", "length_angstrom": 1.531}
{"bond": "C8-C11", "length_angstrom": 1.538}
{"bond": "C11-N12", "length_angstrom": 1.471}
{"bond": "N12-C13", "length_angstrom": 1.456}
{"bond": "N12-C14", "length_angstrom": 1.457}
{"bond": "C7:C3", "length_angstrom": 1.386}
{"bond": "C1-H15", "length_angstrom": 1.096}
{"bond": "C1-H16", "length_angstrom": 1.091}
{"bond": "C1-H17", "length_angstrom": 1.086}
{"bond": "N2-H18", "length_angstrom": 1.018}
{"bond": "N4-H19", "length_angstrom": 1.003}
{"bond": "C9-H20", "length_angstrom": 1.088}
{"bond": "C9-H21", "length_angstrom": 1.089}
{"bond": "C9-H22", "length_angstrom": 1.091}
{"bond": "C10-H23", "length_angstrom": 1.089}
{"bond": "C10-H24", "length_angstrom": 1.090}
{"bond": "C10-H25", "length_angstrom": 1.092}
{"bond": "C11-H26", "length_angstrom": 1.091}
{"bond": "C11-H27", "length_angstrom": 1.098}
{"bond": "C13-H28", "length_angstrom": 1.099}
{"bond": "C13-H29", "length_angstrom": 1.089}
{"bond": "C13-H30", "length_angstrom": 1.090}
{"bond": "C14-H31", "length_angstrom": 1.090}
{"bond": "C14-H32", "length_angstrom": 1.099}
{"bond": "C14-H33", "length_angstrom": 1.087}

{"angle": "C1-N2-C3", "value_degrees": 117.2}
{"angle": "N2-C3-N4", "value_degrees": 124.1}
{"angle": "N2-C3-C7", "value_degrees": 131.8}
{"angle": "N4-C3-C7", "value_degrees": 104.0}
{"angle": "C3-N4-N5", "value_degrees": 111.6}
{"angle": "N4-N5-N6", "value_degrees": 106.3}
{"angle": "N5-N6-C7", "value_degrees": 110.6}
{"angle": "N6-C7-C8", "value_degrees": 122.6}
{"angle": "N6-C7-C3", "value_degrees": 107.5}
{"angle": "C8-C7-C3", "value_degrees": 129.9}
{"angle": "C7-C8-C9", "value_degrees": 109.5}
{"angle": "C7-C8-C10", "value_degrees": 109.7}
{"angle": "C7-C8-C11", "value_degrees": 110.4}
{"angle": "C9-C8-C10", "value_degrees": 108.9}